Calculated vibrations (isolated molecules, harmonic)

C=CC[C@@]1(Cl)CCCC[C@@H]2CN[C@H](N)C[C@@]21C(F)F, C14H23ClF2N2:

Frequencies (harmonic, cm-1): 52, 73, 84, 102, 123, 128, 164, 172, 194, 197, 216, 247, 256, 271, 284, 285, 309, 322, 337, 362, 375, 402, 403, 439, 461, 481, 504, 535, 561, 579, 610, 653, 674, 708, 766, 789, 811, 843, 858, 875, 906, 912, 936, 940, 949, 962, 970, 982, 999, 1014, 1021, 1046, 1058, 1074, 1084, 1104, 1120, 1133, 1134, 1149, 1164, 1169, 1199, 1210, 1234, 1241, 1269, 1271, 1290, 1293, 1308, 1314, 1322, 1333, 1335, 1361, 1366, 1382, 1388, 1396, 1400, 1403, 1406, 1414, 1431, 1441, 1462, 1477, 1483, 1491, 1493, 1497, 1510, 1517, 1521, 1645, 1693, 3026, 3031, 3043, 3047, 3056, 3057, 3062, 3064, 3071, 3075, 3077, 3090, 3110, 3113, 3123, 3124, 3132, 3142, 3169, 3237, 3495, 3499, 3584
Zero-point energy: 229.5 kcal/mol
Entropy at 298.15 K (vibrations below 60 cm^-1 counted as 60): 565.2 J/(mol K)
Rotational constants (GHz): 0.498, 0.291, 0.260

C=CC[C@@]1(Cl)CCCC[C@@H]2CN[C@H](N)C[C@]21C(F)F, C14H23ClF2N2:

Frequencies (harmonic, cm-1): 55, 68, 74, 106, 110, 135, 148, 174, 197, 210, 222, 228, 255, 256, 276, 292, 317, 326, 344, 357, 377, 382, 407, 429, 452, 466, 507, 528, 553, 566, 583, 669, 683, 710, 725, 755, 806, 825, 850, 856, 885, 908, 926, 939, 941, 972, 979, 1005, 1024, 1033, 1035, 1039, 1073, 1090, 1099, 1115, 1126, 1129, 1138, 1153, 1171, 1174, 1178, 1210, 1234, 1251, 1260, 1271, 1283, 1296, 1305, 1315, 1317, 1323, 1360, 1361, 1376, 1386, 1388, 1393, 1395, 1400, 1406, 1419, 1430, 1444, 1461, 1476, 1485, 1493, 1496, 1501, 1505, 1520, 1532, 1653, 1692, 3004, 3032, 3036, 3038, 3048, 3051, 3055, 3067, 3076, 3080, 3083, 3091, 3097, 3106, 3111, 3121, 3134, 3140, 3163, 3235, 3484, 3562, 3581
Zero-point energy: 229.4 kcal/mol
Entropy at 298.15 K (vibrations below 60 cm^-1 counted as 60): 568.9 J/(mol K)
Rotational constants (GHz): 0.396, 0.338, 0.284

Cc1ccc([C@@H]2C(=O)NC(=O)[C@@H]2[Si](C)(C)C)cc1, C14H19NO2Si:

Frequencies (harmonic, cm-1): 9, 25, 54, 55, 78, 116, 132, 138, 142, 153, 160, 168, 185, 204, 218, 233, 245, 267, 281, 338, 364, 414, 418, 466, 519, 548, 580, 629, 643, 650, 653, 659, 687, 697, 705, 717, 728, 742, 778, 785, 810, 830, 852, 859, 867, 875, 884, 908, 958, 967, 985, 1009, 1042, 1056, 1065, 1125, 1135, 1184, 1206, 1211, 1224, 1245, 1290, 1291, 1297, 1298, 1310, 1336, 1353, 1365, 1378, 1418, 1445, 1455, 1457, 1461, 1469, 1470, 1478, 1496, 1502, 1558, 1622, 1666, 1785, 1828, 3022, 3026, 3028, 3029, 3040, 3067, 3102, 3105, 3107, 3107, 3124, 3128, 3131, 3134, 3162, 3172, 3182, 3198, 3624
Zero-point energy: 189.3 kcal/mol
Entropy at 298.15 K (vibrations below 60 cm^-1 counted as 60): 599.8 J/(mol K)
Rotational constants (GHz): 0.614, 0.294, 0.235